# Calculated conformers (isolated molecules, atoms numbered as in the SMILES, hydrogens last, ±0.4 kJ/mol)

## CC[C@]1([N+](=O)[O-])Cc2ncc(N(C)[C@H]3CCc4n[nH]nc43)cc21

| conformer | shape | relative energy (kJ/mol) |
| --- | --- | --- |
| 1 | C1-C2-C3-N4 59°; C2-C3-N4-O5 71°; C10-C11-N12-C13 -139°; C11-N12-C14-C15 -62° | 0.0 |
| 2 | C1-C2-C3-N4 -175°; C2-C3-N4-O5 -87°; C10-C11-N12-C13 -144°; C11-N12-C14-C15 -66° | 2.1 |
| 3 | C1-C2-C3-N4 -62°; C2-C3-N4-O5 107°; C10-C11-N12-C13 169°; C11-N12-C14-C15 138° | 4.7 |
| 4 | C1-C2-C3-N4 -62°; C2-C3-N4-O5 107°; C10-C11-N12-C13 -8°; C11-N12-C14-C15 114° | 6.5 |

## CC[C@]12[C@H](CCC[C@@H]1Cc1cc(O)cc(O)c1)CS[C@H]2CN

| conformer | shape | relative energy (kJ/mol) |
| --- | --- | --- |
| 1 | C1-C2-C3-C4 -173°; C7-C8-C9-C10 77°; C8-C9-C10-C11 69°; C11-C12-O13-H39 180°; C14-C15-O16-H41 1°; C2 on C3 axial; C20 on C3 equatorial; C18 on C4 axial; C9 on C8 equatorial | 0.0 |
| 2 | C1-C2-C3-C4 -32°; C7-C8-C9-C10 166°; C8-C9-C10-C11 -62°; C11-C12-O13-H39 179°; C14-C15-O16-H41 -179°; C2 on C3 axial; C20 on C3 equatorial; C18 on C4 axial; C9 on C8 equatorial | 2.2 |
| 3 | C1-C2-C3-C4 175°; C7-C8-C9-C10 81°; C8-C9-C10-C11 -114°; C11-C12-O13-H39 -1°; C14-C15-O16-H41 180°; C2 on C3 axial; C20 on C3 equatorial; C18 on C4 axial; C9 on C8 equatorial | 7.0 |
| 4 | C1-C2-C3-C4 54°; C7-C8-C9-C10 66°; C8-C9-C10-C11 69°; C11-C12-O13-H39 179°; C14-C15-O16-H41 180° | 14.4 |
| 5 | C1-C2-C3-C4 178°; C7-C8-C9-C10 166°; C8-C9-C10-C11 122°; C11-C12-O13-H39 -3°; C14-C15-O16-H41 -1°; C2 on C3 axial; C20 on C3 equatorial; C18 on C4 axial; C9 on C8 equatorial | 19.8 |

## CC[C@]12[C@H](CCC[C@@H]1Cc1cc(O)cc(O)c1)CS[C@@H]2CN

| conformer | shape | relative energy (kJ/mol) |
| --- | --- | --- |
| 1 | C1-C2-C3-C4 -43°; C7-C8-C9-C10 70°; C8-C9-C10-C11 -116°; C11-C12-O13-H39 -1°; C14-C15-O16-H41 -179°; C2 on C3 axial; C20 on C3 equatorial; C18 on C4 axial; C9 on C8 equatorial | 0.0 |
| 2 | C1-C2-C3-C4 -46°; C7-C8-C9-C10 75°; C8-C9-C10-C11 61°; C11-C12-O13-H39 -1°; C14-C15-O16-H41 0°; C2 on C3 axial; C20 on C3 equatorial; C18 on C4 axial; C9 on C8 equatorial | 1.1 |
| 3 | C1-C2-C3-C4 -154°; C7-C8-C9-C10 66°; C8-C9-C10-C11 62°; C11-C12-O13-H39 179°; C14-C15-O16-H41 180°; C2 on C3 axial; C20 on C3 equatorial; C18 on C4 axial; C9 on C8 equatorial | 9.3 |
| 4 | C1-C2-C3-C4 -153°; C7-C8-C9-C10 64°; C8-C9-C10-C11 -116°; C11-C12-O13-H39 -180°; C14-C15-O16-H41 179°; C2 on C3 axial; C20 on C3 equatorial; C18 on C4 axial; C9 on C8 equatorial | 9.7 |
| 5 | C1-C2-C3-C4 -43°; C7-C8-C9-C10 89°; C8-C9-C10-C11 -12°; C11-C12-O13-H39 1°; C14-C15-O16-H41 1°; C2 on C3 axial; C20 on C3 equatorial; C18 on C4 axial; C9 on C8 equatorial | 10.0 |

## CC[C@]12[C@H](Cc3cc(O)cc(O)c3)CCC[C@@H]1CS[C@H]2CN

| conformer | shape | relative energy (kJ/mol) |
| --- | --- | --- |
| 1 | C1-C2-C3-C4 -66°; C3-C4-C5-C6 164°; C4-C5-C6-C7 114°; C7-C8-O9-H32 1°; C10-C11-O12-H34 1°; C2 on C3 axial; C20 on C3 equatorial; C5 on C4 equatorial; C18 on C17 equatorial | 0.0 |
| 2 | C1-C2-C3-C4 171°; C3-C4-C5-C6 166°; C4-C5-C6-C7 109°; C7-C8-O9-H32 180°; C10-C11-O12-H34 179°; C2 on C3 axial; C20 on C3 equatorial; C5 on C4 equatorial; C18 on C17 equatorial | 3.0 |
| 3 | C1-C2-C3-C4 -93°; C3-C4-C5-C6 171°; C4-C5-C6-C7 -56°; C7-C8-O9-H32 -1°; C10-C11-O12-H34 180°; C2 on C3 axial; C20 on C3 equatorial; C5 on C4 equatorial; C18 on C17 equatorial | 6.4 |
| 4 | C1-C2-C3-C4 175°; C3-C4-C5-C6 161°; C4-C5-C6-C7 -63°; C7-C8-O9-H32 0°; C10-C11-O12-H34 0°; C2 on C3 axial; C20 on C3 equatorial; C5 on C4 equatorial; C18 on C17 equatorial | 7.2 |
| 5 | C1-C2-C3-C4 55°; C3-C4-C5-C6 171°; C4-C5-C6-C7 -68°; C7-C8-O9-H32 -180°; C10-C11-O12-H34 -180°; C2 on C3 axial; C20 on C3 equatorial; C5 on C4 equatorial; C18 on C17 equatorial | 8.1 |

## CC[C@]12[C@H](CCCC[C@H]1C(=O)OC)CCC[C@@H]2C(F)F

| conformer | shape | relative energy (kJ/mol) |
| --- | --- | --- |
| 1 | C1-C2-C3-C4 178°; C8-C9-C10-O11 117°; C9-C10-O12-C13 -179°; C16-C17-C18-F19 50° | 0.0 |
| 2 | C1-C2-C3-C4 -67°; C8-C9-C10-O11 -150°; C9-C10-O12-C13 -177°; C16-C17-C18-F19 -34°; C2 on C3 equatorial; C9 on C3 axial; C5 on C4 equatorial; C18 on C17 equatorial | 2.8 |
| 3 | C1-C2-C3-C4 56°; C8-C9-C10-O11 50°; C9-C10-O12-C13 -179°; C16-C17-C18-F19 -50° | 3.0 |
| 4 | C1-C2-C3-C4 -62°; C8-C9-C10-O11 -139°; C9-C10-O12-C13 -176°; C16-C17-C18-F19 59°; C2 on C3 equatorial; C9 on C3 axial; C5 on C4 equatorial; C18 on C17 equatorial | 9.6 |
| 5 | C1-C2-C3-C4 58°; C8-C9-C10-O11 -140°; C9-C10-O12-C13 180°; C16-C17-C18-F19 -46° | 10.4 |

## CC[C@]12[C@H](CCCC[C@@H]1C(=O)OC)CCC[C@@H]2C(F)F

| conformer | shape | relative energy (kJ/mol) |
| --- | --- | --- |
| 1 | C1-C2-C3-C4 -48°; C8-C9-C10-O11 -50°; C9-C10-O12-C13 178°; C16-C17-C18-F19 13°; C2 on C3 equatorial; C9 on C3 axial; C5 on C4 equatorial; C18 on C17 equatorial | 0.0 |
| 2 | C1-C2-C3-C4 -54°; C8-C9-C10-O11 -64°; C9-C10-O12-C13 -177°; C16-C17-C18-F19 170°; C2 on C3 equatorial; C9 on C3 axial; C5 on C4 equatorial; C18 on C17 equatorial | 0.9 |
| 3 | C1-C2-C3-C4 -52°; C8-C9-C10-O11 -75°; C9-C10-O12-C13 -178°; C16-C17-C18-F19 175°; C2 on C3 equatorial; C9 on C3 axial; C5 on C4 equatorial; C18 on C17 equatorial | 9.0 |
| 4 | C1-C2-C3-C4 92°; C8-C9-C10-O11 -98°; C9-C10-O12-C13 -179°; C16-C17-C18-F19 69°; C2 on C3 equatorial; C9 on C3 axial; C5 on C4 equatorial; C18 on C17 equatorial | 10.1 |
| 5 | C1-C2-C3-C4 -135°; C8-C9-C10-O11 -92°; C9-C10-O12-C13 -179°; C16-C17-C18-F19 70°; C2 on C3 equatorial; C9 on C3 axial; C5 on C4 equatorial; C18 on C17 equatorial | 12.3 |